**Calculated isomers (gas phase, 298.15 K, machine-learned potential, ±1.2 kJ/mol)**

C4H4N2OS2

| isomer | relative enthalpy (kJ/mol) |
| --- | --- |
| NC(=O)c1nc(S)cs1 | 0 |
| CC(=O)c1nsnc1S | 64 |
| C1Oc2snnc2CS1 | 198 |

C8H9NO4

| isomer | relative enthalpy (kJ/mol) |
| --- | --- |
| C=C/C=C(\C(N)=O)C(=O)C(=O)OC | 0 |
| C=C/C=C(/C(N)=O)C(=O)C(=O)OC | 7 |

C10H10F3NO4

| isomer | relative enthalpy (kJ/mol) |
| --- | --- |
| O=[N+]([O-])C[C@H](O)[C@H](O)c1ccc(C(F)(F)F)cc1 | 0 |
| O=[N+]([O-])C[C@H](O)[C@@H](O)c1ccc(C(F)(F)F)cc1 | 2 |